Bonds broken and formed, calculated (isolated molecules, 298.15 K, bond dissociation enthalpies in kcal/mol, ±0.5 kcal/mol):

(2-furyl)cyclopentane, c1coc(C2CCCC2)c1 + hydrogen fluoride, F -> 2-fluorofuran, Fc1ccco1 + cyclopentane, C1CCCC1
Broken: C-C in (2-furyl)cyclopentane, c1coc(C2CCCC2)c1 108.8, F-H in hydrogen fluoride, F 136.3
Formed: C-F in 2-fluorofuran, Fc1ccco1 130.6, C-H in cyclopentane, C1CCCC1 96.1
ΔH = 245.1 - 226.7 = 18.4 kcal/mol